Acidities of CNCC(C)(C)C (calculated, isolated molecules, 298.15 K, ±1.8 kJ/mol)

ion formed: atom; deprotonation enthalpy (kJ/mol)
- C[N-]CC(C)(C)C: N; 1625.3